## Electron affinities of radicals (calculated, gas phase, 298.15 K, from a machine-learned potential, ±0.02 eV)

radical: anion | electron affinity (eV)
NCC1CC[C](C(N)=O)C1: NCC1CC[C-](C(N)=O)C1 | 1.339
[NH]C(=O)C1CCC(CN)C1: [NH-]C(=O)C1CCC(CN)C1 | 2.956